Calculated conformers of CCO[C@](CO)(NC(C)=O)[C@H]1[C@@H](S)[C@H](C=O)CN(C)[C@H]1C (isolated molecules, atoms numbered as in the SMILES, hydrogens last, ±0.1 kcal/mol)

| conformer | shape | ΔE (kcal/mol) |
| --- | --- | --- |
| 1 | C1-C2-O3-C4 164°; C2-O3-C4-C5 61°; O3-C4-C5-O6 57°; C4-C5-O6-H29 -45°; O3-C4-N7-C8 129°; C4 on C11 equatorial; S13 on C12 axial; C15 on C14 axial; C19 on N18 equatorial; C21 on C20 axial; hydrogen bond O6-H···O3 2.29 Å | 0.00 |
| 2 | C1-C2-O3-C4 169°; C2-O3-C4-C5 53°; O3-C4-C5-O6 52°; C4-C5-O6-H29 41°; O3-C4-N7-C8 -56°; C4 on C11 axial; S13 on C12 equatorial; C15 on C14 equatorial; C19 on N18 equatorial; C21 on C20 equatorial; hydrogen bond O6-H···N18 1.80 Å | 0.80 |
| 3 | C1-C2-O3-C4 -168°; C2-O3-C4-C5 78°; O3-C4-C5-O6 -162°; C4-C5-O6-H29 84°; O3-C4-N7-C8 90°; C4 on C11 axial; S13 on C12 equatorial; C15 on C14 equatorial; C19 on N18 equatorial; C21 on C20 equatorial; hydrogen bond O6-H···O10 1.93 Å | 2.03 |
| 4 | C1-C2-O3-C4 113°; C2-O3-C4-C5 172°; O3-C4-C5-O6 -67°; C4-C5-O6-H29 62°; O3-C4-N7-C8 -83°; C4 on C11 equatorial; S13 on C12 axial; C15 on C14 axial; C19 on N18 equatorial; C21 on C20 axial; hydrogen bond N7-H···O6 2.08 Å | 2.44 |
| 5 | C1-C2-O3-C4 167°; C2-O3-C4-C5 167°; O3-C4-C5-O6 -161°; C4-C5-O6-H29 84°; O3-C4-N7-C8 78°; hydrogen bond O6-H···O10 2.01 Å | 4.70 |